Cube of single atoms of Ca and F, Ca12F6, calculated

Start (Å):
Ca (2.52, 0.01, -0.07); Ca (5.19, -0.03, -0.04); Ca (5.36, 2.31, 0.01); Ca (5.35, 4.64, 0.09); Ca (3.26, 5.34, -0.01); Ca (0.90, 5.36, 0.03); F (-0.05, 3.63, 0.06); Ca (0.01, 0.01, 3.84); Ca (3.58, -0.04, 5.33); F (5.27, 0.86, 5.35); F (5.27, 3.38, 5.34); Ca (4.74, 5.28, 5.38); Ca (2.24, 5.38, 5.36); Ca (0.10, 5.02, 5.31); F (-0.05, 2.55, 5.29); Ca (5.41, -0.06, 2.66); F (5.39, 5.37, 2.77); F (0.13, 5.45, 2.68)

Relaxed: Ca12F6
Energy released: 2919 kJ/mol, ±2%

Fish of single atoms of Mg, Mg15

Start (Å):
Mg (5.50, -0.01, 0.03); Mg (3.77, 0.85, 0.01); Mg (2.09, 1.77, 0.01); Mg (0.27, 2.53, 0.07); Mg (-1.25, 1.57, -0.04); Mg (-2.65, 0.43, 0.05); Mg (-4.18, -0.82, -0.08); Mg (-5.46, -1.87, 0.15); Mg (-5.46, 0.13, 0.02); Mg (-5.48, 1.84, -0.02); Mg (-4.17, 0.85, -0.03); Mg (-1.20, -1.66, 0.01); Mg (0.30, -2.58, 0.01); Mg (2.03, -1.62, -0.04); Mg (3.72, -0.80, 0.09)

Relaxed: Mg15
Energy released: 85.8 eV, ±2%

Heated to 2200 K, 1.5 ps at each temperature: Mg6, Mg2 and 7 Mg

Spring of single atoms of C, C25

Start (Å):
C (2.23, 0.09, 0.04); C (1.74, 1.33, 0.25); C (0.62, 2.02, 0.53); C (-0.76, 2.05, 0.85); C (-1.95, 1.25, 1.26); C (-2.14, -0.21, 1.54); C (-1.52, -1.38, 1.84); C (-0.47, -2.15, 2.01); C (0.91, -1.93, 2.44); C (1.91, -0.95, 2.56); C (2.24, 0.40, 2.92); C (1.48, 1.60, 3.21); C (0.20, 2.08, 3.51); C (-1.06, 1.82, 3.75); C (-2.03, 0.89, 3.97); C (-2.07, -0.61, 4.42); C (-1.35, -1.57, 4.70); C (0.02, -2.37, 4.90); C (1.32, -1.72, 5.23); C (1.98, -0.62, 5.64); C (1.93, 0.73, 5.87); C (1.19, 1.93, 6.12); C (-0.00, 2.12, 6.38); C (-1.39, 1.70, 6.74); C (-2.17, 0.40, 7.00)

Relaxed: C25
Energy released: 2001 kJ/mol, ±2%

Relaxed positions (Å):
C (-4.17, 0.14, -11.25); C (-3.78, 0.13, -10.02); C (-3.39, 0.12, -8.79); C (-3.01, 0.12, -7.57); C (-2.62, 0.11, -6.36); C (-2.24, 0.11, -5.13); C (-1.86, 0.11, -3.92); C (-1.48, 0.11, -2.69); C (-1.12, 0.11, -1.48); C (-0.75, 0.12, -0.24); C (-0.41, 0.12, 0.97); C (-0.06, 0.14, 2.22); C (0.26, 0.16, 3.44); C (0.58, 0.19, 4.70); C (0.88, 0.23, 5.92); C (1.18, 0.27, 7.18); C (1.46, 0.31, 8.41); C (1.75, 0.36, 9.67); C (2.02, 0.40, 10.90); C (2.30, 0.45, 12.16); C (2.56, 0.50, 13.40); C (2.82, 0.55, 14.66); C (3.07, 0.61, 15.90); C (3.32, 0.68, 17.17); C (3.56, 0.75, 18.43)

Stick-man of single atoms of C and N, C10N8

Start (Å):
C (1.60, 0.03, 0.03); C (0.77, 1.34, -0.03); C (-0.78, 1.33, -0.05); C (-1.69, -0.05, 0.07); C (-0.79, -1.27, 0.01); C (0.71, -1.29, 0.04); N (-0.02, -4.58, -0.03); N (0.01, -6.04, -0.03); C (-3.56, -1.43, -0.12); C (-2.14, -2.06, -0.00); C (2.03, -2.18, -0.04); C (3.57, -1.62, -0.03); N (-2.58, -10.27, -0.05); N (-1.84, -9.04, 0.03); N (-1.05, -7.88, -0.00); N (1.13, -7.76, 0.04); N (1.82, -8.99, -0.02); N (2.55, -10.28, 0.09)

Relaxed: C10, N6 and N2 (nitrogen)
Energy released: 534 kcal/mol, ±2%

Relaxed positions (Å):
C 2.14 -0.24 -0.06
C 1.41 0.89 -0.07
C 0.12 0.86 -0.08
C -0.57 -0.29 -0.10
C 0.14 -1.50 -0.09
C 1.48 -1.48 -0.07
N -1.62 -4.71 -0.11
N -1.96 -5.76 -0.12
C -2.54 -2.04 -0.12
C -1.31 -1.55 -0.11
C 2.95 -1.45 -0.06
C 4.11 -2.06 -0.04
N -3.46 -8.81 -0.22
N -2.38 -8.83 0.13
N -1.26 -8.87 0.68
N -0.27 -8.63 -0.35
N 0.85 -8.75 0.18
N 1.93 -8.82 0.52

Heated to 2200 K, 1.5 ps at each temperature: C10 and 4 N2